Calculated enthalpies of isomers of C12H19N4O2P (isolated molecules, 298.15 K, machine-learned potential, ±0.8 kcal/mol)

isomer: ΔH relative to the lowest isomer listed (kcal/mol)
- C[P@@](CC(N)=O)n1cc2c(n1)[C@H]1NCCCC[C@H]1O2: 0.0
- CP(C)[C@@H](O)[C@H](C#N)Cc1cnnc(CCO)c1N: 13.3